Reaction enthalpies from bond strengths (computed, isolated molecules, 298.15 K, bond dissociation enthalpies in kcal/mol, machine-learned potential, ±0.6 kcal/mol)

CCC(O)(Cc1cccs1)OC + BrBr (bromine) → COC(O)(CBr)Cc1cccs1 + CBr (bromomethane): ΔH -5.1 kcal/mol
  broken: C-C in CCC(O)(Cc1cccs1)OC 90.1, Br-Br in BrBr (bromine) 46.0
  formed: C-Br in COC(O)(CBr)Cc1cccs1 71.0, C-Br in CBr (bromomethane) 70.2

CC(C)(C)c1cc(S)ccn1 + N (ammonia) → Nc1cc(S)ccn1 + CC(C)C (isobutane): ΔH 1.3 kcal/mol
  broken: C-C in CC(C)(C)c1cc(S)ccn1 96.2, N-H in N (ammonia) 107.2
  formed: C-N in Nc1cc(S)ccn1 105.3, C-H in CC(C)C (isobutane) 96.8